Electron affinities of radicals, calculated (gas phase, 298.15 K, ±1.9 kJ/mol)

radical: anion; electron affinity (kJ/mol)
CNC(=O)N[CH]C=O: CNC(=O)N[CH-]C=O; 192
C[N]C(=O)NCC=O: C[N-]C(=O)NCC=O; 255
CNC(=O)[N]CC=O: CNC(=O)[N-]CC=O; 271